Relaxed molecules, calculated positions (Å). Atoms in the order of the SMILES, hydrogens last

COc1ccc(/C=C(/C2CC2)[S@@](C)=O)cc1

C1: at (-3.163, 3.590, -2.702)
O2: at (-1.992, 3.943, -1.991)
C3: at (-1.379, 2.957, -1.288)
C4: at (-0.224, 3.333, -0.596)
C5: at (0.466, 2.399, 0.151)
C6: at (0.046, 1.062, 0.210)
C7: at (0.807, 0.105, 1.022)
C8: at (1.090, -1.181, 0.752)
C9: at (1.749, -2.083, 1.730)
C10: at (1.375, -2.015, 3.186)
C11: at (0.938, -3.190, 2.358)
S12: at (0.572, -1.845, -0.835)
C13: at (1.920, -3.008, -1.062)
O14: at (-0.644, -2.676, -0.612)
C15: at (-1.121, 0.710, -0.464)
C16: at (-1.834, 1.645, -1.212)
H17: at (-2.957, 2.811, -3.438)
H18: at (-3.486, 4.492, -3.211)
H19: at (-3.948, 3.252, -2.026)
H20: at (0.104, 4.360, -0.656)
H21: at (1.355, 2.701, 0.688)
H22: at (1.177, 0.487, 1.970)
H23: at (2.783, -2.326, 1.520)
H24: at (0.619, -1.301, 3.473)
H25: at (2.160, -2.168, 3.910)
H26: at (-0.100, -3.250, 2.069)
H27: at (1.429, -4.138, 2.521)
H28: at (1.880, -3.758, -0.276)
H29: at (2.869, -2.475, -1.060)
H30: at (1.751, -3.469, -2.032)
H31: at (-1.505, -0.300, -0.390)
H32: at (-2.738, 1.334, -1.713)

O=[N+]([O-])c1ccc([C@@H]2[C@H]3[C@H](F)[C@@H]23)cc1

O1: at (-2.595, 2.770, -2.962)
N2: at (-1.710, 1.940, -3.108)
O3: at (-1.243, 1.600, -4.185)
C4: at (-1.170, 1.303, -1.902)
C5: at (-1.690, 1.654, -0.668)
C6: at (-1.171, 1.044, 0.465)
C7: at (-0.150, 0.099, 0.370)
C8: at (0.379, -0.532, 1.607)
C9: at (1.835, -0.865, 1.659)
C10: at (1.765, -1.944, 2.669)
F11: at (2.764, -2.870, 2.602)
C12: at (0.812, -1.960, 1.539)
C13: at (0.352, -0.230, -0.892)
C14: at (-0.154, 0.368, -2.036)
H15: at (-2.479, 2.386, -0.608)
H16: at (-1.564, 1.305, 1.438)
H17: at (-0.102, -0.182, 2.519)
H18: at (2.643, -0.569, 1.015)
H19: at (1.464, -1.777, 3.698)
H20: at (0.648, -2.703, 0.780)
H21: at (1.144, -0.960, -0.984)
H22: at (0.220, 0.124, -3.017)

CC(=O)CC(=N)C1CCC1

C1: at (-0.372, -2.923, 1.820)
C2: at (0.027, -1.475, 1.869)
O3: at (-0.445, -0.687, 2.658)
C4: at (1.035, -1.029, 0.822)
C5: at (0.262, -0.598, -0.406)
N6: at (0.080, -1.453, -1.334)
C7: at (-0.256, 0.805, -0.376)
C8: at (-0.931, 1.423, -1.615)
C9: at (-0.243, 2.760, -1.257)
C10: at (0.778, 1.964, -0.416)
H11: at (0.470, -3.529, 2.159)
H12: at (-0.584, -3.212, 0.791)
H13: at (-1.230, -3.099, 2.461)
H14: at (1.693, -1.850, 0.547)
H15: at (1.604, -0.193, 1.228)
H16: at (-0.482, -1.045, -2.081)
H17: at (-0.883, 0.925, 0.510)
H18: at (-2.017, 1.399, -1.671)
H19: at (-0.514, 1.012, -2.536)
H20: at (0.138, 3.364, -2.075)
H21: at (-0.879, 3.372, -0.622)
H22: at (1.101, 2.382, 0.534)
H23: at (1.649, 1.684, -1.007)

C#CCC[C@@H](O)[C@H](O)CC(C)=O

C1: at (0.983, -2.845, 2.338)
C2: at (1.266, -2.660, 1.180)
C3: at (1.614, -2.396, -0.215)
C4: at (2.215, -1.004, -0.428)
C5: at (1.365, 0.138, 0.113)
O6: at (2.010, 1.379, -0.127)
C7: at (-0.038, 0.160, -0.476)
O8: at (0.124, 0.358, -1.872)
C9: at (-0.880, 1.260, 0.149)
C10: at (-2.266, 1.368, -0.441)
C11: at (-3.262, 2.199, 0.319)
O12: at (-2.565, 0.815, -1.483)
H13: at (0.738, -3.026, 3.355)
H14: at (0.724, -2.518, -0.834)
H15: at (2.329, -3.150, -0.550)
H16: at (3.189, -0.945, 0.056)
H17: at (2.363, -0.851, -1.497)
H18: at (1.283, 0.046, 1.197)
H19: at (1.948, 1.531, -1.076)
H20: at (-0.525, -0.802, -0.284)
H21: at (-0.769, 0.420, -2.232)
H22: at (-0.382, 2.225, 0.019)
H23: at (-0.967, 1.104, 1.228)
H24: at (-2.830, 3.166, 0.575)
H25: at (-3.504, 1.698, 1.257)
H26: at (-4.165, 2.330, -0.269)

CC(=O)C[C@H]1C=C[C@H]([SiH3])C=C1

C1: at (3.635, -0.802, -1.834)
C2: at (2.254, -0.202, -1.781)
O3: at (1.985, 0.831, -2.353)
C4: at (1.224, -0.967, -0.979)
C5: at (-0.051, -0.177, -0.678)
C6: at (-1.108, -1.098, -0.139)
C7: at (-1.797, -0.875, 0.983)
C8: at (-1.639, 0.360, 1.812)
Si9: at (-3.193, 1.422, 1.654)
C10: at (-0.450, 1.168, 1.398)
C11: at (0.238, 0.949, 0.274)
H12: at (3.584, -1.875, -2.023)
H13: at (4.228, -0.310, -2.598)
H14: at (4.113, -0.669, -0.862)
H15: at (0.984, -1.865, -1.559)
H16: at (1.682, -1.324, -0.052)
H17: at (-0.386, 0.246, -1.630)
H18: at (-1.298, -2.004, -0.703)
H19: at (-2.534, -1.600, 1.305)
H20: at (-1.561, 0.091, 2.871)
H21: at (-4.374, 0.660, 2.114)
H22: at (-3.374, 1.804, 0.241)
H23: at (-3.056, 2.638, 2.483)
H24: at (-0.168, 1.996, 2.037)
H25: at (1.061, 1.603, 0.018)

C=C[C@@H](CCO)S/C=C/CO

C1: at (-2.671, -1.222, -0.104)
C2: at (-1.685, -1.452, -0.972)
C3: at (-0.774, -0.416, -1.555)
C4: at (-1.158, 1.027, -1.254)
C5: at (-0.319, 2.073, -1.980)
O6: at (0.918, 2.355, -1.356)
S7: at (0.958, -0.834, -1.107)
C8: at (0.888, -0.666, 0.636)
C9: at (1.923, -0.252, 1.370)
C10: at (1.888, -0.239, 2.864)
O11: at (2.847, -1.126, 3.428)
H12: at (-3.274, -2.037, 0.269)
H13: at (-2.908, -0.229, 0.249)
H14: at (-1.482, -2.469, -1.288)
H15: at (-0.750, -0.553, -2.641)
H16: at (-2.201, 1.152, -1.559)
H17: at (-1.106, 1.223, -0.181)
H18: at (-0.171, 1.766, -3.023)
H19: at (-0.861, 3.017, -1.993)
H20: at (1.408, 1.527, -1.311)
H21: at (-0.041, -0.978, 1.101)
H22: at (2.847, 0.056, 0.895)
H23: at (2.153, 0.747, 3.243)
H24: at (0.879, -0.476, 3.214)
H25: at (2.694, -1.995, 3.052)

FC(F)(F)/C=C/C=C\C=C/Oc1ccccc1

F1: at (-4.577, -1.805, -3.112)
C2: at (-4.620, -2.977, -2.469)
F3: at (-5.816, -3.053, -1.866)
F4: at (-4.603, -3.941, -3.401)
C5: at (-3.509, -3.145, -1.495)
C6: at (-2.576, -2.208, -1.290)
C7: at (-1.492, -2.369, -0.345)
C8: at (-0.539, -1.446, -0.091)
C9: at (-0.442, -0.138, -0.697)
C10: at (0.542, 0.732, -0.430)
O11: at (1.582, 0.402, 0.386)
C12: at (2.253, 1.438, 0.994)
C13: at (3.610, 1.249, 1.228)
C14: at (4.333, 2.246, 1.868)
C15: at (3.709, 3.425, 2.268)
C16: at (2.351, 3.596, 2.032)
C17: at (1.611, 2.603, 1.398)
H18: at (-3.513, -4.086, -0.961)
H19: at (-2.635, -1.291, -1.861)
H20: at (-1.454, -3.308, 0.192)
H21: at (0.226, -1.689, 0.635)
H22: at (-1.184, 0.190, -1.410)
H23: at (0.594, 1.715, -0.878)
H24: at (4.076, 0.331, 0.903)
H25: at (5.389, 2.104, 2.048)
H26: at (4.276, 4.200, 2.762)
H27: at (1.856, 4.504, 2.349)
H28: at (0.549, 2.721, 1.243)